**Tautomers (calculated, isolated molecules, 298.15 K, ±3 kJ/mol)**

tautomer A	tautomer B	ΔH (A to B) (kJ/mol)	ΔG (A to B) (kJ/mol)	B at equilibrium (%)
COC(=O)C=C(O)c1cccc(C#N)c1	COC(=O)CC(=O)c1cccc(C#N)c1	13	10	2
CC(O)=C1C=Nc2cc(S(C)(=O)=O)ccc21	CC(=O)c1c[nH]c2cc(S(C)(=O)=O)ccc12	-70	-70	>99
CC(=O)C1C=Nc2cc(S(C)(=O)=O)ccc21	CC(=O)c1c[nH]c2cc(S(C)(=O)=O)ccc12	-70	-70	>99
C=C(O)C1C=Nc2cc(S(C)(=O)=O)ccc21	CC(=O)c1c[nH]c2cc(S(C)(=O)=O)ccc12	-116	-119	>99
C=C(O)c1c[nH]c2cc(S(C)(=O)=O)ccc12	CC(=O)c1c[nH]c2cc(S(C)(=O)=O)ccc12	-56	-59	>99